Tautomeric equilibria, computed (isolated molecules, 298.15 K, machine-learned potential, ±1.5 kJ/mol)

tautomer A	tautomer B	ΔH (A to B) (kJ/mol)	ΔG (A to B) (kJ/mol)
NC(=O)CC=CCCl	N=C(O)CC=CCCl	49	50
NC(=O)CC=CCCl	NC(O)=CC=CCCl	75	75
NCC(=O)NCC(F)F	N=CC(O)NCC(F)F	97	100
NCC(=O)NCC(F)F	NC=C(O)NCC(F)F	95	97
NCC(=O)NCC(F)F	NCC(O)=NCC(F)F	54	56
NC=CC(=O)CCF	N=CC=C(O)CCF	28	31
NC=CC(=O)CCF	N=CCC(=O)CCF	44	40
NC=CC(=O)CCF	N=CCC(O)=CCF	76	75
NC=CC(=O)CCF	NC=CC(O)=CCF	69	70
NC(CCO)C(=O)O	N=C(CCO)C(O)O	86	86
NC(CCO)C(=O)O	NC(CCO)=C(O)O	99	97
NC(CCO)C(=O)O	NC(=CCO)C(O)O	102	99